Conformers, computed (gas phase, atoms numbered as in the SMILES, hydrogens last, machine-learned potential, ±0.004 eV)

**C[C@](CNC[C@@H]1CSCN1)([C@@H]([N+](=O)[O-])C(F)(F)F)n1ccnn1**

conformer,shape,ΔE (eV)
1,C1-C2-C3-N4 -167°; C2-C3-N4-C5 168°; C3-N4-C5-C6 -176°; N4-C5-C6-C7 -58°; C1-C2-C11-N12 -76°; hydrogen bond N4-H···N23 2.17 Å,0.000
2,C1-C2-C3-N4 65°; C2-C3-N4-C5 -166°; C3-N4-C5-C6 103°; N4-C5-C6-C7 71°; C1-C2-C11-N12 -69°,0.037
3,C1-C2-C3-N4 -174°; C2-C3-N4-C5 -102°; C3-N4-C5-C6 -177°; N4-C5-C6-C7 -174°; C1-C2-C11-N12 -75°,0.053
4,C1-C2-C3-N4 58°; C2-C3-N4-C5 146°; C3-N4-C5-C6 -85°; N4-C5-C6-C7 -62°; C1-C2-C11-N12 -49°,0.088
5,C1-C2-C3-N4 -65°; C2-C3-N4-C5 -146°; C3-N4-C5-C6 -66°; N4-C5-C6-C7 -167°; C1-C2-C11-N12 153°,0.139

**CC(=O)O[C@H](C#N)CN(C)C**

conformer,shape,ΔE (eV)
1,C1-C2-O4-C5 -171°; C2-O4-C5-C6 -137°; O4-C5-C8-N9 -62°; C5-C8-N9-C10 162°,0.000
2,C1-C2-O4-C5 179°; C2-O4-C5-C6 -153°; O4-C5-C8-N9 -172°; C5-C8-N9-C10 85°,0.046
3,C1-C2-O4-C5 -172°; C2-O4-C5-C6 -169°; O4-C5-C8-N9 30°; C5-C8-N9-C10 69°,0.081
4,C1-C2-O4-C5 179°; C2-O4-C5-C6 -77°; O4-C5-C8-N9 -84°; C5-C8-N9-C10 71°,0.088
5,C1-C2-O4-C5 179°; C2-O4-C5-C6 -150°; O4-C5-C8-N9 77°; C5-C8-N9-C10 -71°,0.099

**CCOc1c[nH]c(CC#CC(C)(C)C)n1**

conformer,shape,ΔE (eV)
1,C1-C2-O3-C4 179°; C2-O3-C4-C5 -179°; N6-C7-C8-C9 2°,0.000
2,C1-C2-O3-C4 179°; C2-O3-C4-C5 177°; N6-C7-C8-C9 2°,0.002
3,C1-C2-O3-C4 179°; C2-O3-C4-C5 179°; N6-C7-C8-C9 2°,0.005
4,C1-C2-O3-C4 -77°; C2-O3-C4-C5 174°; N6-C7-C8-C9 -3°,0.016

**O=C(C[N+](=O)[O-])SCCO**

conformer,shape,ΔE (eV)
1,O1-C2-C3-N4 7°; C2-C3-N4-O5 85°; O1-C2-S7-C8 1°; C2-S7-C8-C9 -81°; S7-C8-C9-O10 -179°,0.000
2,O1-C2-C3-N4 -17°; C2-C3-N4-O5 -80°; O1-C2-S7-C8 -3°; C2-S7-C8-C9 81°; S7-C8-C9-O10 177°,0.022
3,O1-C2-C3-N4 -122°; C2-C3-N4-O5 59°; O1-C2-S7-C8 5°; C2-S7-C8-C9 80°; S7-C8-C9-O10 -180°,0.034